# Vibrations (calculated, isolated molecules, harmonic)

## N#CCC(=S)c1ccc([N+](=O)[O-])cc1, C9H6N2O2S

Harmonic vibrations (cm^-1): 26, 47, 60, 71, 123, 154, 236, 256, 276, 359, 379, 398, 414, 445, 484, 533, 553, 636, 641, 695, 747, 774, 844, 864, 876, 905, 942, 987, 1005, 1026, 1037, 1126, 1134, 1178, 1208, 1215, 1297, 1317, 1344, 1356, 1384, 1439, 1469, 1530, 1588, 1642, 1650, 2298, 3055, 3134, 3211, 3213, 3238, 3240
Zero-point energy: 359 kJ/mol
Entropy at 298.15 K (vibrations below 60 cm^-1 counted as 60): 469.7 J/(mol K)
Rotational constants (GHz): 1.182, 0.333, 0.275

## CC(C)[C@H]1CO[C@H](F)C[C@@](C)(S(N)(=O)=O)[C@H]1CO, C11H22FNO4S

Harmonic vibrations (cm^-1): 37, 70, 83, 116, 122, 135, 162, 197, 201, 206, 221, 223, 238, 246, 270, 278, 282, 298, 334, 355, 372, 376, 406, 412, 427, 453, 461, 477, 527, 534, 536, 557, 584, 626, 673, 705, 752, 817, 866, 871, 884, 889, 924, 930, 969, 974, 981, 993, 1002, 1025, 1058, 1067, 1098, 1103, 1109, 1125, 1140, 1169, 1192, 1200, 1203, 1211, 1236, 1272, 1289, 1305, 1310, 1334, 1349, 1363, 1375, 1383, 1385, 1398, 1404, 1410, 1420, 1423, 1427, 1430, 1434, 1439, 1482, 1492, 1503, 1503, 1510, 1514, 1518, 1524, 1529, 1584, 3019, 3030, 3033, 3044, 3055, 3060, 3066, 3071, 3084, 3086, 3102, 3106, 3108, 3113, 3118, 3121, 3125, 3133, 3160, 3486, 3641, 3777
Zero-point energy: 902 kJ/mol
Entropy at 298.15 K (vibrations below 60 cm^-1 counted as 60): 570.6 J/(mol K)
Rotational constants (GHz): 0.546, 0.322, 0.271